## Proton affinity by substituent, computed (gas phase, 298.15 K, ±3 kJ/mol)

| substituent | molecule | product | proton affinity (kJ/mol) |
| --- | --- | --- | --- |
| carboxy | CS(=O)(=O)c1nc2ccc(C(=O)O)cc2[nH]1 | CS(=O)(=O)c1[nH]c2cc(C(=O)O)ccc2[nH+]1 | 901.7 |
| acetyl | CC(=O)c1ccc2nc(S(C)(=O)=O)[nH]c2c1 | CC(=O)c1ccc2[nH+]c(S(C)(=O)=O)[nH]c2c1 | 905.1 |
| carbamoyl | CS(=O)(=O)c1nc2ccc(C(N)=O)cc2[nH]1 | CS(=O)(=O)c1[nH]c2cc(C(N)=O)ccc2[nH+]1 | 906.4 |
| methoxycarbonyl | COC(=O)c1ccc2nc(S(C)(=O)=O)[nH]c2c1 | COC(=O)c1ccc2[nH+]c(S(C)(=O)=O)[nH]c2c1 | 909.0 |
| acetoxy | CC(=O)Oc1ccc2nc(S(C)(=O)=O)[nH]c2c1 | CC(=O)Oc1ccc2[nH+]c(S(C)(=O)=O)[nH]c2c1 | 920.1 |
| hydroxy | CS(=O)(=O)c1nc2ccc(O)cc2[nH]1 | CS(=O)(=O)c1[nH]c2cc(O)ccc2[nH+]1 | 920.4 |
| vinyl | C=Cc1ccc2nc(S(C)(=O)=O)[nH]c2c1 | C=Cc1ccc2[nH+]c(S(C)(=O)=O)[nH]c2c1 | 920.7 |
| methyl | Cc1ccc2nc(S(C)(=O)=O)[nH]c2c1 | Cc1ccc2[nH+]c(S(C)(=O)=O)[nH]c2c1 | 925.2 |
| ethyl | CCc1ccc2nc(S(C)(=O)=O)[nH]c2c1 | CCc1ccc2[nH+]c(S(C)(=O)=O)[nH]c2c1 | 926.6 |
| cyclopropyl | CS(=O)(=O)c1nc2ccc(C3CC3)cc2[nH]1 | CS(=O)(=O)c1[nH]c2cc(C3CC3)ccc2[nH+]1 | 930.3 |
| tert-butyl | CC(C)(C)c1ccc2nc(S(C)(=O)=O)[nH]c2c1 | CC(C)(C)c1ccc2[nH+]c(S(C)(=O)=O)[nH]c2c1 | 930.4 |
| aminomethyl | CS(=O)(=O)c1nc2ccc(CN)cc2[nH]1 | CS(=O)(=O)c1[nH]c2cc(CN)ccc2[nH+]1 | 932.2 |